## Bonds broken and formed (computed, gas phase, 298.15 K, bond dissociation enthalpies in kJ/mol, machine-learned potential, ±2 kJ/mol)

C=CCC1C=CCCC1C=O + ClCl → C=CCl + O=CC1CCC=CC1CCl
Broken: C-C in C=CCC1C=CCCC1C=O 423.5, Cl-Cl in ClCl 242.0
Formed: C-Cl in C=CCl 396.0, C-Cl in O=CC1CCC=CC1CCl 359.4
ΔH = 665.5 - 755.4 = -89.9 kJ/mol

CP(C)c1cc[nH]n1 + CCl → C + CP(CCl)c1cc[nH]n1
Broken: H-C in CP(C)c1cc[nH]n1 412.9, C-Cl in CCl 349.7
Formed: H-C in C 438.0, C-Cl in CP(CCl)c1cc[nH]n1 335.6
ΔH = 762.6 - 773.6 = -11.0 kJ/mol